Enthalpies of isomers (calculated, isolated molecules, 298.15 K, machine-learned potential, ±1.1 kJ/mol):

**C11H14O2S**

| isomer | enthalpy above the lowest of these (kJ/mol) |
| --- | --- |
| COc1ccc(C/C(O)=C/SC)cc1 | 0.0 |
| COc1ccc(C/C(O)=C\SC)cc1 | 17.6 |

**C10H11F3N2OS**

| isomer | enthalpy above the lowest of these (kJ/mol) |
| --- | --- |
| FC(F)(F)Oc1ccsc1/C=C/[C@@H]1CCNN1 | 0.0 |
| FC(F)(F)Oc1ccsc1/C=C\[C@@H]1CCNN1 | 5.0 |

**C17H28F3NO2**

| isomer | enthalpy above the lowest of these (kJ/mol) |
| --- | --- |
| CC(C)(C)[C@@]12CCCCO[C@@H]1[C@H]1[C@H](CCN[C@@H]1OC(F)(F)F)C2 | 0.0 |
| CC(C)(C)[C@@]12CCCCO[C@@H]1[C@H]1[C@@H](CCN[C@@H]1OC(F)(F)F)C2 | 1.0 |
| CC(C)(C)[C@@]12CCCCO[C@@H]1[C@@H]1[C@@H](CCN[C@H]1OC(F)(F)F)C2 | 4.1 |
| CC(C)(C)[C@@]12CCCCO[C@@H]1[C@@H]1[C@@H](CCN[C@@H]1OC(F)(F)F)C2 | 10.4 |

**C7H11ClS**

| isomer | enthalpy above the lowest of these (kJ/mol) |
| --- | --- |
| CS/C(=C\CCl)C1CC1 | 0.0 |
| CS/C(=C/CCl)C1CC1 | 5.0 |